Bonds broken and formed (calculated, gas phase, 298.15 K, bond dissociation enthalpies in kcal/mol, machine-learned potential, ±0.6 kcal/mol)

CCCC(=O)Nc1cccc(C(N)=O)c1 + Br (hydrogen bromide) → CBr (bromomethane) + CCC(=O)Nc1cccc(C(N)=O)c1
Broken: C-C in CCCC(=O)Nc1cccc(C(N)=O)c1 90.2, Br-H in Br (hydrogen bromide) 87.2
Formed: C-Br in CBr (bromomethane) 70.2, C-H in CCC(=O)Nc1cccc(C(N)=O)c1 102.0
ΔH = 177.4 - 172.2 = 5.2 kcal/mol